Dissociation curves of N/C=C/CCO and hydrogen chloride, Cl, O···Cl (calculated, gas phase, molecules kept rigid in the shapes that they have in contact, zero with the same shapes far apart, ±0.1 kcal/mol)

distance (Å)	interaction energy (kcal/mol)
2.68	-2.6
2.88	-6.9
3.08	-7.8
3.28	-7.3
3.48	-6.3
3.78	-4.8
4.08	-3.5
4.58	-2.1
5.08	-1.3
6.08	-0.6
7.08	-0.3
9.08	-0.1